## Reaction thermochemistry, computed (gas phase, 298.15 K, from a machine-learned potential, ±1 kcal/mol)

reaction: reaction enthalpy (kcal/mol), ΔG (kcal/mol), log10 K
CN(C(N)=O)c1cnc(Cc2cncc3ccccc23)nn1 + O ⇌ CNc1cnc(Cc2cncc3ccccc23)nn1 + NC(=O)O: 0.2, -2.3, 1.7
CN(C(N)=O)c1cnc(Cc2cncc3ccccc23)nn1 + ClCl ⇌ NC(=O)N(CCl)c1cnc(Cc2cncc3ccccc23)nn1 + Cl: -28.2, -27.1, 19.9
CN(C(N)=O)c1cnc(Cc2cncc3ccccc23)nn1 + O[N+](=O)[O-] ⇌ CN(C(N)=O)c1nnc(Cc2cncc3ccccc23)nc1[N+](=O)[O-] + O: -19.9, -18.3, 13.4
CN(C(N)=O)c1cnc(Cc2cncc3ccccc23)nn1 + C ⇌ Cc1cncc2ccccc12 + Cc1ncc(N(C)C(N)=O)nn1: 2.3, -1.6, 1.2
CN(C(N)=O)c1cnc(Cc2cncc3ccccc23)nn1 + O ⇌ CN(C(=O)O)c1cnc(Cc2cncc3ccccc23)nn1 + N: 3.0, 3.4, -2.5
CN(C(N)=O)c1cnc(Cc2cncc3ccccc23)nn1 + ClCl ⇌ CN(C(N)=O)c1cnc(C(Cl)c2cncc3ccccc23)nn1 + Cl: -23.8, -23.1, 16.9
CN(C(N)=O)c1cnc(Cc2cncc3ccccc23)nn1 + O[N+](=O)[O-] ⇌ CN(C(N)=O)c1cnc(Cc2c([N+](=O)[O-])ncc3ccccc23)nn1 + O: -26.8, -25.2, 18.5
CN(C(N)=O)c1cnc(Cc2cncc3ccccc23)nn1 + ClCl ⇌ CN(C(N)=O)c1nnc(Cc2cncc3ccccc23)nc1Cl + Cl: -25.4, -24.4, 17.9
COC(=S)Cc1ccc([N+](=O)[O-])cc1 + C ⇌ COC(C)=S + Cc1ccc([N+](=O)[O-])cc1: 1.5, -2.1, 1.5
COC(=S)Cc1ccc([N+](=O)[O-])cc1 + ClCl ⇌ COC(=S)Cc1ccc([N+](=O)[O-])c(Cl)c1 + Cl: -22.2, -21.5, 15.8
COC(=S)Cc1ccc([N+](=O)[O-])cc1 + ClCl ⇌ O=[N+]([O-])c1ccc(CC(=S)OCCl)cc1 + Cl: -27.1, -26.2, 19.2
COC(=S)Cc1ccc([N+](=O)[O-])cc1 + O[N+](=O)[O-] ⇌ COC(=S)Cc1ccc([N+](=O)[O-])c([N+](=O)[O-])c1 + O: -19.1, -17.4, 12.7
COC(=S)Cc1ccc([N+](=O)[O-])cc1 + 3 [H][H] ⇌ COC(=S)Cc1ccc(N)cc1 + 2 O: -109.2, -106.2, 77.8
COC(=S)Cc1ccc([N+](=O)[O-])cc1 + ClCl ⇌ COC(=S)C(Cl)c1ccc([N+](=O)[O-])cc1 + Cl: -25.3, -24.6, 18.0
COC(=S)Cc1ccc([N+](=O)[O-])cc1 + ClCl ⇌ COC(=S)Cc1ccc([N+](=O)[O-])cc1Cl + Cl: -27.6, -26.7, 19.6
COC(=S)Cc1ccc([N+](=O)[O-])cc1 + C ⇌ CCc1ccc([N+](=O)[O-])cc1 + COC=S: 7.7, 5.0, -3.7